**Calculated enthalpies of homolysis of OCSCC(F)(F)F (isolated molecules, 298.15 K, ±1.9 kJ/mol)**

bond,radicals formed,enthalpy of homolysis (kJ/mol)
C-F,OCSC[C](F)F + [F] (fluorine atom),527
O-H,[O]CSCC(F)(F)F + [H] (hydrogen atom),443
C-H,OCS[CH]C(F)(F)F + [H] (hydrogen atom),400
C-C,[CH2]SCO + F[C](F)F,388
C-H,O[CH]SCC(F)(F)F + [H] (hydrogen atom),387
C-O,[OH] (hydroxyl radical) + [CH2]SCC(F)(F)F,375
C-S,OC[S] + [CH2]C(F)(F)F,316
C-S,[CH2]O + FC(F)(F)C[S],307